**Calculated enthalpies of isomers (isolated molecules, 298.15 K)**

C14H30FN2OP (±0.3 kcal/mol):

{"isomer": "CN[C@@]1([C@H](C)CO)NCC[C@@H](F)[C@@H]1[C@H](C)CP(C)C", "relative_enthalpy_kcal_per_mol": 0.0}
{"isomer": "CN[C@@]1([C@@H](C)CO)NCC[C@@H](F)[C@@H]1[C@H](C)CP(C)C", "relative_enthalpy_kcal_per_mol": 0.6}
{"isomer": "CN[C@@]1([C@@H](C)CO)NCC[C@H](F)[C@H]1[C@H](C)CP(C)C", "relative_enthalpy_kcal_per_mol": 1.5}
{"isomer": "CN[C@@]1([C@@H](C)CO)NCC[C@H](F)[C@H]1[C@@H](C)CP(C)C", "relative_enthalpy_kcal_per_mol": 4.4}

C4H5F3O (±0.4 kcal/mol):

{"isomer": "C=C(O)CC(F)(F)F", "relative_enthalpy_kcal_per_mol": 0.0}
{"isomer": "C/C(=C\\O)C(F)(F)F", "relative_enthalpy_kcal_per_mol": 1.1}
{"isomer": "C=C(C)OC(F)(F)F", "relative_enthalpy_kcal_per_mol": 2.6}

C10H17NO2 (±0.2 kcal/mol):

{"isomer": "CC(=O)[C@@H]1C[C@@H]2OCCC[C@@H]2[C@H]1N", "relative_enthalpy_kcal_per_mol": 0.0}
{"isomer": "CC(=O)[C@@H]1C[C@@H]2OCCC[C@H]2[C@@H]1N", "relative_enthalpy_kcal_per_mol": 2.3}
{"isomer": "CC(=O)[C@@H]1C[C@@H]2OCCC[C@@H]2[C@@H]1N", "relative_enthalpy_kcal_per_mol": 2.5}
{"isomer": "CC(=O)[C@@H]1C[C@@H]2OCCC[C@H]2[C@H]1N", "relative_enthalpy_kcal_per_mol": 3.2}

C13H19FN2O (±0.7 kcal/mol):

{"isomer": "CC(C)(C)[C@@H](N)C(=O)NCc1ccc(F)cc1", "relative_enthalpy_kcal_per_mol": 0.0}
{"isomer": "FCN[C@@H]1N[C@H](CCc2ccccc2)CCO1", "relative_enthalpy_kcal_per_mol": 19.2}

C7H13N (±0.4 kcal/mol):

{"isomer": "CC(C)(C)CCC#N", "relative_enthalpy_kcal_per_mol": 0.0}
{"isomer": "CC(C)CCCC#N", "relative_enthalpy_kcal_per_mol": 1.9}
{"isomer": "CCCCCCC#N", "relative_enthalpy_kcal_per_mol": 3.1}
{"isomer": "CC#CCCN(C)C", "relative_enthalpy_kcal_per_mol": 50.2}
{"isomer": "C#CCCCN(C)C", "relative_enthalpy_kcal_per_mol": 53.2}

C6H13NO2 (±0.19 kcal/mol):

{"isomer": "C/N=C(/CO)CCCO", "relative_enthalpy_kcal_per_mol": 0.0}
{"isomer": "C/N=C(\\CO)CCCO", "relative_enthalpy_kcal_per_mol": 3.9}

C9H9O4P (±0.6 kcal/mol):

{"isomer": "CC#Cc1cccc(OP(=O)(O)O)c1", "relative_enthalpy_kcal_per_mol": 0.0}
{"isomer": "C#CCc1cccc(OP(=O)(O)O)c1", "relative_enthalpy_kcal_per_mol": 6.4}

C8H7N5O5S (±0.3 kcal/mol):

{"isomer": "COc1cc(Oc2nnns2)n(/C=N/O)c1C(=O)O", "relative_enthalpy_kcal_per_mol": 0.0}
{"isomer": "COc1cc(Oc2nnns2)n(/C=N\\O)c1C(=O)O", "relative_enthalpy_kcal_per_mol": 0.8}